Bond strengths, calculated (isolated molecules, 298.15 K, ±0.02 eV)

C#CC=CCC#N

bond: radicals formed, bond dissociation enthalpy (eV)
C-C: [C]#C + [CH]=CCC#N, 6.024
C-H: [C]#CC=CCC#N + [H], 5.710
C-H: C#CC=[C]CC#N + [H], 4.860
C-H: C#C[C]=CCC#N + [H], 4.462
C-C: C#CC=C[CH2] + [C]#N, 4.379
C-C: [CH]=CC#C + [CH2]C#N, 4.152
C-H: C#CC=C[CH]C#N + [H], 3.388

NC(=O)C1CC(Cl)C1

N-H: [NH]C(=O)C1CC(Cl)C1 + [H], 4.873
C-H: NC(=O)C1[CH]C(Cl)C1 + [H], 4.355
C-N: [NH2] + O=[C]C1CC(Cl)C1, 4.300
C-H: NC(=O)C1C[C](Cl)C1 + [H], 4.238
C-H: NC(=O)[C]1CC(Cl)C1 + [H], 4.116
C-C: N[C]=O + ClC1C[CH]C1, 3.836
C-Cl: NC(=O)C1C[CH]C1 + [Cl], 3.781

COS(=O)(=O)OCS

C-H: [CH2]OS(=O)(=O)OCS + [H], 4.411
C-H: COS(=O)(=O)O[CH]S + [H], 4.163
C-O: [CH3] + [O]S(=O)(=O)OCS, 3.828
S-H: COS(=O)(=O)OC[S] + [H], 3.790
O-S: C[O] + O=[S](=O)OCS, 3.636
O-S: CO[S](=O)=O + [O]CS, 3.558
C-O: COS([O])(=O)=O + [CH2]S, 3.515
C-S: [CH2]OS(=O)(=O)OC + [SH], 3.223

CC(C)(C)C=N

C-H: [CH2]C(C)(C)C=N + [H], 4.430
C-H: CC(C)(C)[C]=N + [H], 4.151
N-H: CC(C)(C)C=[N] + [H], 3.876
C-C: C[C](C)C + [CH]=N, 3.753
C-C: [CH3] + C[C](C)C=N, 3.248

CC(=O)NCC#CBr

C-C: [CH2]NC(C)=O + [C]#CBr, 4.997
N-H: CC(=O)[N]CC#CBr + [H], 4.691
C-H: [CH2]C(=O)NCC#CBr + [H], 4.272
C-N: C[C]=O + [NH]CC#CBr, 4.169
C-Br: [C]#CCNC(C)=O + [Br], 4.153
C-C: [CH3] + O=[C]NCC#CBr, 3.849
C-H: CC(=O)N[CH]C#CBr + [H], 3.547
C-N: CC([NH])=O + [CH2]C#CBr, 3.543

C#CCc1ccco1

C-H: [C]#CCc1ccco1 + [H], 5.716
C-H: C#CCc1c[c]co1 + [H], 5.196
C-H: C#CCc1[c]cco1 + [H], 5.169
C-H: C#CCc1cc[c]o1 + [H], 5.123
C-C: [C]#C + [CH2]c1ccco1, 4.631
C-C: C#C[CH2] + [c]1ccco1, 4.252
C-H: C#C[CH]c1ccco1 + [H], 3.292

[N-]=[N+]=NC(=O)CS

S-H: [N-]=[N+]=NC(=O)C[S] + [H], 3.804
C-H: [N-]=[N+]=NC(=O)[CH]S + [H], 3.566
C-C: [N-]=[N+]=N[C]=O + [CH2]S, 3.545
C-N: [N]=[N+]=[N-] + O=[C]CS, 3.354
C-S: [CH2]C(=O)N=[N+]=[N-] + [SH], 2.950

O=C(NCS)OCF

C-F: [CH2]OC(=O)NCS + [F], 5.011
N-H: O=C([N]CS)OCF + [H], 4.729
C-N: O=[C]OCF + [NH]CS, 4.443
C-H: O=C(NCS)O[CH]F + [H], 4.425
C-O: [O]C(=O)NCS + [CH2]F, 4.149
C-O: O=[C]NCS + [O]CF, 4.149
C-H: O=C(N[CH]S)OCF + [H], 4.018
C-N: [NH]C(=O)OCF + [CH2]S, 3.983
S-H: O=C(NC[S])OCF + [H], 3.832
C-S: [CH2]NC(=O)OCF + [SH], 3.008